Geometry, calculated (isolated molecules, Å, at the energy minimum)

C#C[C@H]1C[C@@H](Cc2nnsn2)O[C@@](C(C)C)(N(C)CN(C)C)C1, C16H27N5OS

Rotational constants (GHz): 0.281, 0.201, 0.147

50
C16H27N5OS
H -0.395 -0.954 -2.517
C -1.023 1.715 -2.175
C -1.245 3.079 -2.653
S 4.715 1.116 -1.674
H -0.936 0.456 3.622
H -2.518 -0.408 1.773
H 1.194 -2.543 3.739
O 0.617 -0.225 -0.866
H 1.717 -2.009 -2.519
H -1.198 -0.927 4.696
H -3.737 -0.766 0.542
H 1.060 1.714 -2.718
C -0.516 -0.486 3.970
C 0.195 -2.655 3.286
C 0.513 -0.816 1.827
H -1.917 1.136 -2.418
H 0.294 2.495 1.525
C -1.736 -0.585 -0.227
H 1.510 -0.612 2.252
C -2.835 -0.190 0.755
H 0.010 0.992 -3.938
H 0.281 -3.336 2.440
H -2.121 -0.402 -1.232
H -0.465 -3.103 4.027
H -1.549 5.204 -3.383
C -1.485 -2.091 -0.142
C 0.843 1.559 1.587
C 1.719 -0.958 -2.801
C 0.447 -0.295 -2.271
C -0.786 1.720 -0.660
N 3.631 -0.985 -1.220
N 3.423 0.831 -2.602
H -1.356 -2.404 0.892
N -0.357 -1.388 2.845
H -0.612 -2.399 -0.717
C 0.186 1.078 -2.864
C -0.482 0.324 -0.096
H 0.659 -1.563 1.051
N -0.016 0.422 1.271
H 1.174 1.452 2.616
H -2.354 -2.615 -0.541
N 4.643 -0.294 -0.810
H 1.741 -0.884 -3.888
H 0.442 -0.281 4.477
H 0.075 2.362 -0.495
H -1.633 2.164 -0.140
H 1.733 1.622 0.948
C -1.403 4.211 -3.039
H -3.094 0.866 0.690
C 2.947 -0.341 -2.223

C#C[C@H]1C[C@H](Cl)[C@@H](CCCc2ccnnc2)[C@@H]1CN, C15H20ClN3

Rotational constants (GHz): 0.568, 0.190, 0.166

39
C15H20ClN3
H 0.636 0.808 1.517
C 0.101 0.224 -1.898
C -1.946 -0.237 1.500
C -0.887 -0.831 -2.378
C -1.375 -0.436 2.872
C 1.392 0.219 -2.761
H -1.934 -1.273 -4.082
H 0.203 -1.816 2.361
C -1.900 0.244 3.976
H 3.401 -0.541 -2.245
H -2.756 0.898 3.862
H -1.881 0.316 -3.746
C 2.361 -0.652 -1.946
N -0.378 -0.628 5.461
C -0.291 -1.248 3.138
H -1.915 1.160 -0.134
H -1.702 -0.901 -1.646
H -1.631 1.887 1.433
C 0.562 -0.056 -0.445
H 1.179 -0.202 -3.743
N -1.336 -0.537 -3.733
H -3.030 -0.144 1.574
H -0.380 1.203 -1.964
H 0.442 1.968 0.216
H -0.390 -1.805 -2.390
C -1.389 1.020 0.815
Cl 2.757 -1.252 0.720
H 2.079 -1.702 -2.034
C 2.368 2.688 -3.033
C 0.166 -1.304 4.454
N -1.430 0.156 5.215
C 2.086 -0.170 -0.535
H 1.014 -1.919 4.724
C 1.926 1.570 -2.931
H 0.189 -1.042 -0.150
H 2.554 0.798 -0.367
C 0.116 0.987 0.572
H -1.743 -1.120 0.893
H 2.760 3.669 -3.140

C#C[C@H]1C[C@](F)(B(O)O)[C@]2(C#C)S[C@@H](Oc3nccs3)C[C@@H]12, C14H13BFNO3S2

Rotational constants (GHz): 0.426, 0.160, 0.137

35
C14H13BFNO3S2
C -2.481 -2.636 0.245
H -2.440 -0.148 0.515
H -1.094 0.573 2.349
O -0.105 3.338 -1.371
C 2.473 -1.682 0.184
C 2.370 2.051 -0.052
H -0.619 3.880 -1.975
S -0.738 -0.385 -1.150
C -3.905 -4.377 -0.605
H 1.229 1.707 -3.724
C 1.722 -0.785 -0.107
H 0.134 -0.657 2.004
F 2.461 0.861 -2.143
H -4.834 -2.896 -1.878
H 1.183 2.847 1.604
C -4.100 -3.141 -1.128
O -1.556 -1.950 0.924
H -4.423 -5.292 -0.831
C 2.257 1.236 2.336
C 1.565 1.408 -1.207
H -0.388 1.825 0.337
O 0.629 2.377 -3.388
B 0.633 2.410 -2.035
C 1.520 1.874 1.248
N -3.282 -2.140 -0.641
C -1.442 -0.578 0.546
C 0.808 0.296 -0.466
S -2.633 -4.329 0.560
C 0.297 1.082 0.746
H 3.304 1.500 0.035
C 2.852 0.730 3.254
C -0.512 0.100 1.560
H 3.131 -2.473 0.443
H 2.600 3.096 -0.242
H 3.381 0.276 4.054